Reaction enthalpies from bond strengths, computed (gas phase, 298.15 K, bond dissociation enthalpies in kcal/mol, machine-learned potential, ±0.6 kcal/mol)

CCc1nc(N(C)C)cs1 + N -> CCN + CN(C)c1cscn1
Broken: C-C in CCc1nc(N(C)C)cs1 103.4, N-H in N 107.2
Formed: C-N in CCN 85.1, C-H in CN(C)c1cscn1 111.4
ΔH = 210.6 - 196.5 = 14.1 kcal/mol

NCC(=O)Nc1cccc(CN)c1 + CCl -> CN + NCC(=O)Nc1cccc(CCl)c1
Broken: N-C in NCC(=O)Nc1cccc(CN)c1 73.4, C-Cl in CCl 83.6
Formed: N-C in CN 84.2, C-Cl in NCC(=O)Nc1cccc(CCl)c1 71.8
ΔH = 157.0 - 156.0 = 1.0 kcal/mol

CSCC(=O)Nc1cccc(CO)c1 + CCl -> C + CSCC(=O)Nc1cc(Cl)cc(CO)c1
Broken: H-C in CSCC(=O)Nc1cccc(CO)c1 112.6, C-Cl in CCl 83.6
Formed: H-C in C 104.7, C-Cl in CSCC(=O)Nc1cc(Cl)cc(CO)c1 96.7
ΔH = 196.2 - 201.4 = -5.2 kcal/mol

CC(=O)OC=CBr + Cl -> CC(=O)OC=CCl + Br
Broken: C-Br in CC(=O)OC=CBr 81.6, Cl-H in Cl 103.0
Formed: C-Cl in CC(=O)OC=CCl 95.9, Br-H in Br 87.2
ΔH = 184.6 - 183.1 = 1.5 kcal/mol